**Computed reaction enthalpies from bond strengths (isolated molecules, 298.15 K, bond dissociation enthalpies in kJ/mol, machine-learned potential, ±2 kJ/mol)**

CC=C=CC(C)=O + CCl (chloromethane) → CCC=C=CC(C)=O + Cl (hydrogen chloride)
Broken: C-H in CC=C=CC(C)=O 374, C-Cl in CCl (chloromethane) 350
Formed: C-C in CCC=C=CC(C)=O 325, H-Cl in Cl (hydrogen chloride) 431
ΔH = 724 - 756 = -32 kJ/mol

CN=CCC(C)=O + Br (hydrogen bromide) → CC(=O)Br + CC=NC
Broken: C-C in CN=CCC(C)=O 300, Br-H in Br (hydrogen bromide) 365
Formed: C-Br in CC(=O)Br 290, C-H in CC=NC 380
ΔH = 665 - 670 = -5 kJ/mol

C#CCC=NCC#N + OO (hydrogen peroxide) → N#CO + C#CCC=NCO
Broken: C-C in C#CCC=NCC#N 442, O-O in OO (hydrogen peroxide) 210
Formed: C-O in N#CO 492, C-O in C#CCC=NCO 356
ΔH = 652 - 848 = -196 kJ/mol